Conformers (computed, isolated molecules, atoms numbered as in the SMILES, hydrogens last, ±0.4 kJ/mol)

**COCC(=N)OCNC(C)=O**

| conformer | shape | ΔE (kJ/mol) |
| --- | --- | --- |
| 1 | C1-O2-C3-C4 82°; O2-C3-C4-N5 14°; C3-C4-O6-C7 -174°; C4-O6-C7-N8 -69°; O6-C7-N8-C9 -91° | 0.00 |
| 2 | C1-O2-C3-C4 -82°; O2-C3-C4-N5 -13°; C3-C4-O6-C7 -180°; C4-O6-C7-N8 -68°; O6-C7-N8-C9 -90° | 0.36 |
| 3 | C1-O2-C3-C4 -82°; O2-C3-C4-N5 -12°; C3-C4-O6-C7 178°; C4-O6-C7-N8 72°; O6-C7-N8-C9 74° | 7.40 |
| 4 | C1-O2-C3-C4 -179°; O2-C3-C4-N5 4°; C3-C4-O6-C7 -177°; C4-O6-C7-N8 -179°; O6-C7-N8-C9 -85°; hydrogen bond N5-H···O2 2.23 Å | 12.69 |
| 5 | C1-O2-C3-C4 -82°; O2-C3-C4-N5 -13°; C3-C4-O6-C7 180°; C4-O6-C7-N8 178°; O6-C7-N8-C9 -86° | 13.09 |

**O=[N+]([O-])c1ccc(C/C(S)=N/O)cc1**

| conformer | shape | ΔE (kJ/mol) |
| --- | --- | --- |
| 1 | O1-N2-C4-C5 180°; C6-C7-C8-C9 59°; C7-C8-C9-S10 67°; C8-C9-S10-H19 179°; C9-N11-O12-H20 179° | 0.00 |
| 2 | O1-N2-C4-C5 -1°; C6-C7-C8-C9 111°; C7-C8-C9-S10 -66°; C8-C9-S10-H19 -179°; C9-N11-O12-H20 -178° | 0.17 |
| 3 | O1-N2-C4-C5 -178°; C6-C7-C8-C9 59°; C7-C8-C9-S10 62°; C8-C9-S10-H19 -4°; C9-N11-O12-H20 -180° | 2.35 |

**O=[N+]([O-])c1ccc(C/C(S)=N\O)cc1**

| conformer | shape | ΔE (kJ/mol) |
| --- | --- | --- |
| 1 | O1-N2-C4-C5 -180°; C6-C7-C8-C9 70°; C7-C8-C9-S10 82°; C8-C9-S10-H19 -175°; C9-N11-O12-H20 -176° | 0.00 |
| 2 | O1-N2-C4-C5 1°; C6-C7-C8-C9 -83°; C7-C8-C9-S10 93°; C8-C9-S10-H19 -174°; C9-N11-O12-H20 -177° | 0.40 |
| 3 | O1-N2-C4-C5 0°; C6-C7-C8-C9 -60°; C7-C8-C9-S10 -76°; C8-C9-S10-H19 28°; C9-N11-O12-H20 177° | 3.66 |

**CC(=O)c1ccc(SCc2cnccn2)c2cc(O)ncc12**

| conformer | shape | ΔE (kJ/mol) |
| --- | --- | --- |
| 1 | C1-C2-C4-C5 24°; C6-C7-S8-C9 -106°; C7-S8-C9-C10 57°; S8-C9-C10-C11 -95°; C17-C18-O19-H34 180° | 0.00 |
| 2 | C1-C2-C4-C5 24°; C6-C7-S8-C9 88°; C7-S8-C9-C10 60°; S8-C9-C10-C11 81°; C17-C18-O19-H34 -179° | 0.05 |
| 3 | C1-C2-C4-C5 24°; C6-C7-S8-C9 -105°; C7-S8-C9-C10 56°; S8-C9-C10-C11 -95°; C17-C18-O19-H34 179° | 0.07 |
| 4 | C1-C2-C4-C5 -26°; C6-C7-S8-C9 -107°; C7-S8-C9-C10 51°; S8-C9-C10-C11 75°; C17-C18-O19-H34 180° | 0.77 |

**CNc1cccc(C)c1O[C@@H]1CN[C@@](Cl)(OC(F)(F)F)C1**

| conformer | shape | ΔE (kJ/mol) |
| --- | --- | --- |
| 1 | C1-N2-C3-C4 -19°; C7-C9-O10-C11 -74°; C9-O10-C11-C12 -62°; N13-C14-O16-C17 -69°; C14-O16-C17-F18 -91° | 0.00 |
| 2 | C1-N2-C3-C4 17°; C7-C9-O10-C11 107°; C9-O10-C11-C12 -70°; N13-C14-O16-C17 -35°; C14-O16-C17-F18 -40° | 5.00 |
| 3 | C1-N2-C3-C4 -18°; C7-C9-O10-C11 -83°; C9-O10-C11-C12 -93°; N13-C14-O16-C17 -68°; C14-O16-C17-F18 149° | 6.46 |
| 4 | C1-N2-C3-C4 13°; C7-C9-O10-C11 73°; C9-O10-C11-C12 126°; N13-C14-O16-C17 -39°; C14-O16-C17-F18 -42° | 9.37 |
| 5 | C1-N2-C3-C4 18°; C7-C9-O10-C11 79°; C9-O10-C11-C12 -153°; N13-C14-O16-C17 -71°; C14-O16-C17-F18 154° | 11.71 |

**C=C/C=N/C(=O)O**

| conformer | shape | ΔE (kJ/mol) |
| --- | --- | --- |
| 1 | C1-C2-C3-N4 180°; C3-N4-C5-O6 0°; N4-C5-O7-H12 0° | 0.00 |
| 2 | C1-C2-C3-N4 180°; C3-N4-C5-O6 -1°; N4-C5-O7-H12 -180° | 0.37 |
| 3 | C1-C2-C3-N4 0°; C3-N4-C5-O6 1°; N4-C5-O7-H12 180° | 10.77 |
| 4 | C1-C2-C3-N4 0°; C3-N4-C5-O6 1°; N4-C5-O7-H12 0° | 11.37 |